**Conformers of OCC1C=CCC=C1, computed (gas phase, atoms numbered as in the SMILES, hydrogens last, ±0.1 kcal/mol)**

conformer  shape                               relative energy (kcal/mol)
1          H9-O1-C2-C3 46°; O1-C2-C3-C4 62°    0.00
2          H9-O1-C2-C3 -73°; O1-C2-C3-C4 61°   0.67
3          H9-O1-C2-C3 -174°; O1-C2-C3-C4 64°  0.77
4          H9-O1-C2-C3 179°; O1-C2-C3-C4 63°   2.16